## Computed geometry (isolated molecules, Å, at the energy minimum)

### CC(C)CSCP(C)C, C7H17PS

Rotational constants (GHz): 2.078, 0.542, 0.485

26
CC(C)CSCP(C)C C7H17PS
H 2.731 2.406 1.621
H 0.516 2.457 0.417
H 0.465 -1.443 -1.943
H -3.196 -2.725 -1.469
C -1.938 -0.406 -2.986
H 0.360 -1.391 -0.184
H -0.650 1.157 0.637
S 0.845 0.753 -1.168
H 1.233 0.879 3.787
C 0.065 -0.876 -1.099
H 3.311 0.890 2.311
C -2.143 -2.577 -1.230
H -0.374 0.846 3.053
H -1.961 -3.008 -0.246
H -1.537 0.588 -3.181
C 0.637 1.240 2.949
H 3.138 1.053 0.560
C 2.698 1.319 1.519
H -2.991 -0.411 -3.264
C 1.260 0.829 1.619
H 0.583 2.328 3.023
H -1.537 -3.106 -1.968
P -1.778 -0.776 -1.198
C 0.407 1.371 0.475
H 1.259 -0.263 1.562
H -1.403 -1.135 -3.599

### NCOc1cc(Cl)c(C(=O)Oc2n[nH]nc2NO)nn1, C8H8ClN7O4

Rotational constants (GHz): 0.627, 0.172, 0.142

28
NCOc1cc(Cl)c(C(=O)Oc2n[nH]nc2NO)nn1 C8H8ClN7O4
C -1.303 -0.924 -0.380
C 0.169 -0.833 -0.129
Cl 0.206 -3.273 1.071
C 4.574 1.140 -0.165
C -3.300 -0.640 0.712
C -3.864 0.541 0.199
C 0.931 -1.819 0.523
N -5.329 -0.657 1.066
H 5.565 1.175 0.273
O -1.809 -0.858 -1.458
N 4.644 1.251 -1.568
H -1.374 1.737 -0.670
H 2.929 -2.296 1.159
N 0.701 0.286 -0.585
N -3.265 1.564 -0.537
H 3.944 1.926 0.239
N -5.166 0.508 0.446
O 4.059 -0.138 0.344
N -4.242 -1.382 1.263
H 5.218 0.539 -1.991
O -1.985 -1.000 0.793
C 2.268 -1.591 0.679
C 2.759 -0.371 0.180
O -2.003 1.885 0.047
H 3.727 1.263 -1.988
H -3.831 2.401 -0.473
N 2.005 0.529 -0.434
H -6.229 -0.963 1.382

### CC(=O)CCC(=O)CBr, C6H9BrO2

Rotational constants (GHz): 2.943, 0.449, 0.442

18
CC(=O)CCC(=O)CBr C6H9BrO2
O 1.876 -0.156 -1.080
C -0.186 -0.528 2.815
C -0.199 0.974 -0.772
H 0.027 1.961 -1.179
H -0.801 0.214 3.326
H 0.849 -0.340 3.099
H -0.591 1.730 1.222
H -0.477 -1.527 3.122
O -0.701 -1.300 0.621
H 0.963 -1.473 -2.994
C 0.729 -0.019 -1.439
C 0.180 -0.862 -2.563
H 1.054 1.183 0.972
Br -0.519 0.278 -3.974
C 0.012 0.965 0.731
C -0.333 -0.383 1.326
H -1.232 0.746 -1.025
H -0.652 -1.463 -2.207

### C[Si](C)(C)[SiH2]CC(=O)O, C5H14O2Si2

Rotational constants (GHz): 1.747, 0.696, 0.629

23
C[Si](C)(C)[SiH2]CC(=O)O C5H14O2Si2
O -2.546 -0.545 0.480
H -2.359 1.662 -1.882
H -3.759 1.229 1.173
H 0.568 1.616 -2.262
H -0.430 -2.197 -0.507
C 2.893 -0.025 0.082
H 3.229 -0.008 -0.955
C 0.636 -1.992 -0.599
H 1.182 -2.801 -0.111
Si 1.052 -0.354 0.204
H 0.902 -2.002 -1.657
C 0.541 -0.374 2.002
Si -0.071 1.343 -0.953
H 1.105 -1.139 2.541
H 0.736 0.585 2.484
C -1.868 0.852 -1.348
H -0.520 -0.601 2.100
H -1.828 -0.037 -1.977
C -2.611 0.508 -0.106
H 3.157 0.930 0.537
O -3.357 1.536 0.351
H -0.102 2.618 -0.198
H 3.449 -0.807 0.602

### C#CC(O)(O)CC=C, C6H8O2

Rotational constants (GHz): 4.065, 1.281, 1.236

16
C#CC(O)(O)CC=C C6H8O2
H -1.600 -0.682 0.185
H 1.368 1.013 -0.395
H 1.091 -1.469 -1.826
H -1.327 1.130 -1.534
C -0.833 2.493 -0.023
C 0.957 -2.871 1.299
C -1.021 1.264 -0.505
H -1.000 3.369 -0.635
H -0.657 0.261 1.349
H -0.525 2.652 1.002
C 0.504 -0.680 -0.171
O 1.625 0.152 -0.043
C 0.775 -1.876 0.646
H 1.129 -3.745 1.877
O 0.290 -1.034 -1.518
C -0.776 0.022 0.293

### O=C(O)[C@@H]1CCC[C@@H](CCc2ccccc2)C1, C15H20O2

Rotational constants (GHz): 0.722, 0.297, 0.263

37
O=C(O)[C@@H]1CCC[C@@H](CCc2ccccc2)C1 C15H20O2
H 2.006 -0.092 0.632
C 1.459 1.192 -1.749
H -1.331 -3.735 0.252
H 1.848 -1.836 2.389
C -2.039 -1.983 1.112
O -2.675 -1.109 0.582
H -0.085 -3.408 2.385
H -1.675 4.756 0.809
H -0.098 -0.078 -2.518
C -1.040 4.050 0.293
C 0.603 2.210 -1.044
C 1.007 -1.658 1.719
H -3.082 -1.887 2.652
H -0.364 -0.080 -0.069
H 1.460 -0.869 -2.372
H 0.959 -3.678 0.996
C -1.413 3.551 -0.951
C 0.155 3.634 0.867
H -1.283 -1.893 -1.451
O -2.324 -2.410 2.363
C 1.488 -1.027 0.416
H -0.897 2.257 -2.578
C 0.328 -0.782 -0.545
C 0.967 2.721 0.200
C -0.899 -2.757 0.488
H 2.408 1.092 -1.221
H 0.456 4.017 1.832
H 2.216 -1.692 -0.064
H -2.340 3.871 -1.406
H 1.898 2.402 0.652
C -0.429 -2.086 -0.800
H 0.339 -0.958 2.231
H 0.232 -2.783 -1.324
H 1.699 1.550 -2.753
C -0.598 2.641 -1.611
C 0.777 -0.176 -1.870
C 0.269 -2.965 1.456